## Computed isomers (gas phase, 298.15 K, ±0.03 eV)

### C13H15NO3

isomer,relative enthalpy (eV)
C=CC/C=N\OC(=O)Cc1ccc(OC)cc1,2.707
C=C(C)/C=N/OC(=O)Cc1ccc(OC)cc1,2.410
CC(=O)CCC(=O)O/N=C/c1ccc(C)cc1,1.298
Nc1ccc(CC(=O)OC(=O)CC2CC2)cc1,0.410
C=CCCC(=O)OC(=O)Cc1ccc(N)cc1,0.123
C[C@H](CCO)OC(=O)Cc1ccc(C#N)cc1,0.000

### C9H14S

isomer,relative enthalpy (eV)
CSC=C=CCC1CCC1,2.033
C=CC[C@H]1CCC=C[C@H]1S,0.451
C1C[C@H]2C[C@H]3C[C@H]3C[C@H]2S1,0.242
C1CC[C@]23C[C@H]2SC[C@@H]3C1,0.000